# Effects of one substituent, computed (gas phase, 298.15 K, from a machine-learned potential, ±2 kJ/mol)

## Bond dissociation enthalpy

substituent: molecule, product, bond dissociation enthalpy (kJ/mol)
hydroxymethyl: CSCNC(=O)CCO, CSC[NH] + O=[C]CCO, 412
dimethylamino: CSCNC(=O)CN(C)C, CSC[NH] + CN(C)C[C]=O, 412
trifluoromethyl: CSCNC(=O)CC(F)(F)F, CSC[NH] + O=[C]CC(F)(F)F, 412
acetamido: CSCNC(=O)CNC(C)=O, CSC[NH] + CC(=O)NC[C]=O, 419
fluoromethyl: CSCNC(=O)CCF, CSC[NH] + O=[C]CCF, 413
phosphono: CSCNC(=O)CP(=O)(O)O, CSC[NH] + O=[C]CP(=O)(O)O, 426
methoxy: COCC(=O)NCSC, COC[C]=O + CSC[NH], 415
methylsulfonyl: CSCNC(=O)CS(C)(=O)=O, CSC[NH] + CS(=O)(=O)C[C]=O, 429
bromo: CSCNC(=O)CBr, CSC[NH] + O=[C]CBr, 408
benzyl: CSCNC(=O)CCc1ccccc1, CSC[NH] + O=[C]CCc1ccccc1, 414
aminomethyl: CSCNC(=O)CCN, CSC[NH] + NCC[C]=O, 412
ethyl: CCCC(=O)NCSC, CCC[C]=O + CSC[NH], 406

formyl: CC(C)(C)CC(C=O)CN, CC(C)(C)C[C](C=O)CN + [H], 366
hydroxy: CC(C)(C)CC(O)CN, CC(C)(C)C[C](O)CN + [H], 384
4-nitrophenyl: CC(C)(C)CC(CN)c1ccc([N+](=O)[O-])cc1, CC(C)(C)C[C](CN)c1ccc([N+](=O)[O-])cc1 + [H], 363
amino: CC(C)(C)CC(N)CN, CC(C)(C)C[C](N)CN + [H], 379
H: CC(C)(C)CCCN, CC(C)(C)C[CH]CN + [H], 413
dimethylamino: CN(C)C(CN)CC(C)(C)C, CN(C)[C](CN)CC(C)(C)C + [H], 385

## Deprotonation enthalpy

substituent: molecule, product, deprotonation enthalpy (kJ/mol)
cyano: N#CCOc1cccc(C(F)(F)F)c1, N#C[CH-]Oc1cccc(C(F)(F)F)c1, 1494
nitro: O=[N+]([O-])COc1cccc(C(F)(F)F)c1, O=[N+]([O-])[CH-]Oc1cccc(C(F)(F)F)c1, 1438
methylsulfonyl: CS(=O)(=O)COc1cccc(C(F)(F)F)c1, CS(=O)(=O)[CH-]Oc1cccc(C(F)(F)F)c1, 1479
methoxycarbonyl: COC(=O)COc1cccc(C(F)(F)F)c1, COC(=O)[CH-]Oc1cccc(C(F)(F)F)c1, 1495
carbamoyl: NC(=O)COc1cccc(C(F)(F)F)c1, NC(=O)[CH-]Oc1cccc(C(F)(F)F)c1, 1518
acetyl: CC(=O)COc1cccc(C(F)(F)F)c1, CC(=O)[CH-]Oc1cccc(C(F)(F)F)c1, 1471
carboxy: O=C(O)COc1cccc(C(F)(F)F)c1, O=C(O)[CH-]Oc1cccc(C(F)(F)F)c1, 1481
formyl: O=CCOc1cccc(C(F)(F)F)c1, O=C[CH-]Oc1cccc(C(F)(F)F)c1, 1455